Electron affinities of radicals, calculated (isolated molecules, 298.15 K, ±1.9 kJ/mol)

radical,anion,electron affinity (kJ/mol)
[CH2]C(=O)CC1NC1C,[CH2-]C(=O)CC1NC1C,186
CC(=O)[CH]C1NC1C,CC(=O)[CH-]C1NC1C,168
CC(=O)CC1[N]C1C,CC(=O)CC1[N-]C1C,139
[NH]c1cccnc1CO,[NH-]c1cccnc1CO,219
Nc1cccnc1C[O],Nc1cccnc1C[O-],247
CSC1=CC=C[N]1,CSc1ccc[n-]1,196
[C]#CCSC,[C-]#CCSC,308
[NH]CCCCCF,[NH-]CCCCCF,86
C[CH]C(=O)Cl,C[CH-]C(=O)Cl,226
C[C](N)C(=O)OCC=O,C[C-](N)C(=O)OCC=O,130
CC([NH])C(=O)OCC=O,CC([NH-])C(=O)OCC=O,152
CC(N)C(=O)O[CH]C=O,CC(N)C(=O)O[CH-]C=O,206